**Interaction energies, calculated (gas phase, molecules kept rigid in the shapes that they have in contact, zero with the same shapes far apart, ±0.1 kcal/mol)**

C[C@@](N)(O)Br and COC, H···O

| distance (Å) | energy (kcal/mol) |
| --- | --- |
| 1.38 | -5.3 |
| 1.58 | -11.4 |
| 1.78 | -12.7 |
| 1.98 | -12.0 |
| 2.18 | -10.6 |
| 2.48 | -8.2 |
| 2.78 | -6.2 |
| 3.28 | -3.9 |
| 3.78 | -2.5 |
| 4.78 | -1.1 |
| 5.78 | -0.5 |
| 7.78 | -0.2 |

[F-] and CNC, F···H

| distance (Å) | energy (kcal/mol) |
| --- | --- |
| 1.15 | -8.9 |
| 1.35 | -20.0 |
| 1.55 | -22.3 |
| 1.75 | -21.1 |
| 1.95 | -18.7 |
| 2.25 | -14.9 |
| 2.55 | -11.7 |
| 3.05 | -8.0 |
| 3.55 | -5.7 |
| 4.55 | -3.2 |
| 5.55 | -1.9 |
| 7.55 | -0.9 |